**Calculated conformers of C[C@@H]1[C@@H](CO)C[C@H](/N=N/c2coc3c2CCN3)[C@@H]2CC[C@@H](S)[C@H]12 (isolated molecules, atoms numbered as in the SMILES, hydrogens last, from a machine-learned potential, ±0.4 kJ/mol)**

conformer,shape,energy above the lowest (kJ/mol)
1,C2-C3-C4-O5 56°; C3-C4-O5-H31 172°; C6-C7-N8-N9 112°; N8-N9-C10-C11 179°; C20-C21-S22-H47 -174°,0.0
2,C2-C3-C4-O5 -179°; C3-C4-O5-H31 -64°; C6-C7-N8-N9 106°; N8-N9-C10-C11 178°; C20-C21-S22-H47 56°,3.0
3,C2-C3-C4-O5 -75°; C3-C4-O5-H31 -68°; C6-C7-N8-N9 106°; N8-N9-C10-C11 177°; C20-C21-S22-H47 -175°,6.0
4,C2-C3-C4-O5 60°; C3-C4-O5-H31 -69°; C6-C7-N8-N9 2°; N8-N9-C10-C11 -179°; C20-C21-S22-H47 56°,6.6
5,C2-C3-C4-O5 60°; C3-C4-O5-H31 177°; C6-C7-N8-N9 120°; N8-N9-C10-C11 179°; C20-C21-S22-H47 176°; C1 on C2 axial; C4 on C3 axial; N8 on C7 equatorial; C19 on C18 axial; C21 on C23 equatorial,10.2